# Tautomers (calculated, isolated molecules, 298.15 K, machine-learned potential, ±3 kJ/mol)

tautomer A,tautomer B,ΔH (A to B) (kJ/mol),ΔG (A to B) (kJ/mol),B at equilibrium (%)
CC(=O)CC(=O)Nc1cccc(C(F)(F)F)c1,CC(O)=CC(O)=Nc1cccc(C(F)(F)F)c1,47,51,<1
CC(=O)CC(=O)Nc1cccc(C(F)(F)F)c1,C=C(O)CC(O)=Nc1cccc(C(F)(F)F)c1,98,102,<1
CC(=O)CC(=O)Nc1cccc(C(F)(F)F)c1,C=C(O)C=C(O)Nc1cccc(C(F)(F)F)c1,122,125,<1
CC(=O)CC(=O)Nc1cccc(CN)c1,C=C(O)CC(O)=Nc1cccc(CN)c1,94,98,<1
CC(=O)CC(=O)Nc1cccc(CN)c1,CC(=O)CC(O)=Nc1cccc(CN)c1,53,53,<1
CC(=O)CC(=O)Nc1cccc(CN)c1,C=C(O)C=C(O)Nc1cccc(CN)c1,121,123,<1
CC(=O)CC(=O)Nc1cccc(CN)c1,CC(O)=CC(O)=Nc1cccc(CN)c1,43,47,<1
CC(=O)CC(=O)Nc1cccc(Cl)c1,C=C(O)CC(=O)Nc1cccc(Cl)c1,49,53,<1
CC(=O)CC(=O)Nc1cccc(Cl)c1,CC(O)=CC(=O)Nc1cccc(Cl)c1,-3,1,35
CC(=O)CC(=O)Nc1cccc(Cl)c1,CC(O)=CC(O)=Nc1cccc(Cl)c1,45,49,<1
CC(=O)CC(=O)Nc1cccc(Cl)c1,CC(=O)CC(O)=Nc1cccc(Cl)c1,51,51,<1
CC(=O)CC(=O)Nc1cccc(N(C)C)c1,CC(O)=CC(=O)Nc1cccc(N(C)C)c1,-4,-1,56
CC(=O)CC(=O)Nc1cccc(N(C)C)c1,C=C(O)CC(O)=Nc1cccc(N(C)C)c1,93,96,<1
CC(=O)CC(=O)Nc1cccc(N(C)C)c1,CC(=O)C=C(O)Nc1cccc(N(C)C)c1,20,22,<1
CC(=O)CC(=O)Nc1cccc(N(C)C)c1,C=C(O)CC(=O)Nc1cccc(N(C)C)c1,45,49,<1
CC(=O)CC(=O)Nc1cccc(S(C)(=O)=O)c1,CC(O)=CC(=O)Nc1cccc(S(C)(=O)=O)c1,-3,1,43
CC(=O)CC(=O)Nc1cccc(S(C)(=O)=O)c1,C=C(O)C=C(O)Nc1cccc(S(C)(=O)=O)c1,123,125,<1
CC(=O)CC(=O)Nc1cccc(S(C)(=O)=O)c1,CC(O)=CC(O)=Nc1cccc(S(C)(=O)=O)c1,45,49,<1
CC(=O)CC(=O)Nc1cccc(S)c1,CC(O)=CC(=O)N=C1C=CCC(=S)C1,136,140,<1
CC(=O)CC(=O)Nc1cccc(S)c1,CC(O)=CC(=O)Nc1cccc(S)c1,0,3,25
CC(=O)CC(=O)Nc1cccc(S)c1,C=C(O)CC(=O)Nc1cccc(S)c1,49,52,<1
CC(=O)NCC(=O)Nc1cccc(Br)c1,CC(=O)NCC(O)=Nc1cccc(Br)c1,50,51,<1
CC(=O)NCC(=O)Nc1cccc(Br)c1,CC(=O)NC=C(O)Nc1cccc(Br)c1,101,98,<1
CC(=O)NCC(=O)Nc1cccc(Br)c1,CC(O)=NC=C(O)Nc1cccc(Br)c1,132,131,<1
CC(=O)NCC(=O)Nc1cccc(Br)c1,C=C(O)NCC(=O)Nc1cccc(Br)c1,104,107,<1
CC(=O)NCC(=O)Nc1cccc(C(C)=O)c1,C=C(O)NCC(=O)Nc1cccc(C(=C)O)c1,161,165,<1
CC(=O)NCC(=O)Nc1cccc(C(C)=O)c1,C=C(O)NCC(=O)Nc1cccc(C(C)=O)c1,117,118,<1
CC(=O)NCC(=O)Nc1cccc(C(C)=O)c1,CC(=O)c1cccc(NC(O)=CN=C(C)O)c1,132,132,<1
CC(=O)NCC(=O)Nc1cccc(C(C)=O)c1,CC(=O)c1cccc(NC(=O)CN=C(C)O)c1,53,51,<1
CC(=O)NCC(=O)Nc1cccc(C(C)C)c1,C=C(O)NC=C(O)Nc1cccc(C(C)C)c1,200,202,<1
CC(=O)NCC(=O)Nc1cccc(C(C)C)c1,C=C(O)NCC(=O)Nc1cccc(C(C)C)c1,104,106,<1
CC(=O)NCC(=O)Nc1cccc(C(C)C)c1,CC(O)=NC=C(O)Nc1cccc(C(C)C)c1,133,133,<1
CC(=O)NCC(=O)Nc1cccc(C(C)C)c1,CC(O)=NCC(O)=Nc1cccc(C(C)C)c1,108,111,<1
CC(=O)NCC(=O)Nc1cccc(C(N)=O)c1,C=C(O)NCC(=O)Nc1cccc(C(N)=O)c1,113,115,<1
CC(=O)NCC(=O)Nc1cccc(C(N)=O)c1,CC(=O)NCC(O)=Nc1cccc(C(N)=O)c1,45,49,<1
CC(=O)NCC(=O)Nc1cccc(C(N)=O)c1,C=C(O)NCC(O)=Nc1cccc(C(=N)O)c1,214,217,<1
CC(=O)NCC(=O)Nc1cccc(C(N)=O)c1,CC(O)=NCC(O)=Nc1cccc(C(=N)O)c1,160,159,<1
CC(=O)NCC(=O)Nc1cccc(C)c1,CC(O)=NC=C(O)Nc1cccc(C)c1,132,132,<1
CC(=O)NCC(=O)Nc1cccc(C)c1,CC(O)=NCC(O)=Nc1cccc(C)c1,106,109,<1
CC(=O)NCC(=O)Nc1cccc(C)c1,C=C(O)NCC(=O)Nc1cccc(C)c1,104,106,<1
CC(=O)NCC(=O)Nc1cccc(C)c1,CC(=O)NCC(O)=Nc1cccc(C)c1,53,54,<1
CC(=O)NCC(=O)Nc1cccc(CN)c1,C=C(O)NCC(O)=Nc1cccc(CN)c1,160,159,<1
CC(=O)NCC(=O)Nc1cccc(CN)c1,CC(O)=NCC(O)=Nc1cccc(CN)c1,107,110,<1
CC(=O)NCC(=O)Nc1cccc(CN)c1,CC(O)=NCC(=O)Nc1cccc(CN)c1,52,51,<1
CC(=O)NCC(=O)Nc1cccc(CN)c1,CC(O)=NC=C(O)Nc1cccc(CN)c1,132,132,<1